# Electron affinities of radicals, calculated (isolated molecules, 298.15 K, machine-learned potential, ±2 kJ/mol)

radical: anion; electron affinity (kJ/mol)
- CC(C)C(CF)C(=O)[N]Cc1ccccc1: CC(C)C(CF)C(=O)[N-]Cc1ccccc1; 305.1
- CC(C)C[C](C(=O)NCC(N)=O)C(C)C: CC(C)C[C-](C(=O)NCC(N)=O)C(C)C; 180.4
- CC(C)CC(C(=O)[N]CC(N)=O)C(C)C: CC(C)CC(C(=O)[N-]CC(N)=O)C(C)C; 330.9
- CC(C)CC(C(=O)N[CH]C(N)=O)C(C)C: CC(C)CC(C(=O)N[CH-]C(N)=O)C(C)C; 147.4
- CC(C)CC(C(=O)NCC([NH])=O)C(C)C: CC(C)CC(C(=O)NCC([NH-])=O)C(C)C; 342.3
- CC(C)C[C](C(=O)NCN(C)C)N(C)C: CC(C)C[C-](C(=O)NCN(C)C)N(C)C; 135.4
- CC(C)CC(C(=O)[N]CN(C)C)N(C)C: CC(C)CC(C(=O)[N-]CN(C)C)N(C)C; 291.3
- CC(C)C[C](N)C(=O)NCc1ccccc1: CC(C)C[C-](N)C(=O)NCc1ccccc1; 97.2
- CC(C)CC([NH])C(=O)NCc1ccccc1: CC(C)CC([NH-])C(=O)NCc1ccccc1; 168.3
- CC(C)CC(N)C(=O)[N]Cc1ccccc1: CC(C)CC(N)C(=O)[N-]Cc1ccccc1; 294.8
- CC(C)C[N]C(=O)C(CCN)C(=O)O: CC(C)C[N-]C(=O)C(CCN)C(=O)O; 359.0
- CC(C)CNC(=O)[C](CCN)C(=O)O: CC(C)CNC(=O)[C-](CCN)C(=O)O; 257.7
- CC(C)CNC(=O)C(CCN)C([O])=O: CC(C)CNC(=O)C(CCN)C(=O)[O-]; 397.3
- CC(C)C[N]C(=O)C(CO)C(C)(C)C: CC(C)C[N-]C(=O)C(CO)C(C)(C)C; 305.5
- CC(C)CNC(=O)[C](CO)C(C)(C)C: CC(C)CNC(=O)[C-](CO)C(C)(C)C; 179.8
- CC(C)CNC(=O)C(C[O])C(C)(C)C: CC(C)CNC(=O)C(C[O-])C(C)(C)C; 280.8
- CC(C)C[N]C(=O)C(Cc1ccccc1)C(=O)O: CC(C)C[N-]C(=O)C(Cc1ccccc1)C(=O)O; 359.6
- CC(C)CNC(=O)[C](Cc1ccccc1)C(=O)O: CC(C)CNC(=O)[C-](Cc1ccccc1)C(=O)O; 269.4
- CC(C)CNC(=O)C(Cc1ccccc1)C([O])=O: CC(C)CNC(=O)C(Cc1ccccc1)C(=O)[O-]; 407.9
- CC(C)C[N]C(=O)C(S)CO: CC(C)C[N-]C(=O)C(S)CO; 321.2
- CC(C)CNC(=O)[C](S)CO: CC(C)CNC(=O)[C-](S)CO; 190.7
- CC(C)CNC(=O)C([S])CO: CC(C)CNC(=O)C([S-])CO; 287.5
- C[C](CC(=O)O)C(=O)NCC#N: C[C-](CC(=O)O)C(=O)NCC#N; 251.6
- CC([CH]C(=O)O)C(=O)NCC#N: CC([CH-]C(=O)O)C(=O)NCC#N; 251.8
- CC(CC([O])=O)C(=O)NCC#N: CC(CC(=O)[O-])C(=O)NCC#N; 419.7
- CC(CC(=O)O)C(=O)[N]CC#N: CC(CC(=O)O)C(=O)[N-]CC#N; 400.8
- CC(CC(=O)O)C(=O)N[CH]C#N: CC(CC(=O)O)C(=O)N[CH-]C#N; 173.1
- C[C](CCc1ccccc1)C(=O)NCC(F)(F)F: C[C-](CCc1ccccc1)C(=O)NCC(F)(F)F; 157.5
- CC(CCc1ccccc1)C(=O)[N]CC(F)(F)F: CC(CCc1ccccc1)C(=O)[N-]CC(F)(F)F; 329.1
- CC[C](C(=O)NCBr)C(F)(F)F: CC[C-](C(=O)NCBr)C(F)(F)F; 269.2
- CC[C](C(=O)NCC(C)C)C(C)C: CC[C-](C(=O)NCC(C)C)C(C)C; 126.3
- CCC(C(=O)[N]CC(C)C)C(C)C: CCC(C(=O)[N-]CC(C)C)C(C)C; 267.5